## Tautomers (computed, gas phase, 298.15 K, ±0.7 kcal/mol)

| tautomer A | tautomer B | ΔH (A to B) (kcal/mol) | ΔG (A to B) (kcal/mol) | B at equilibrium (%) |
| --- | --- | --- | --- | --- |
| O=C(O)c1cc2cccc(O)c2[nH]1 | O=C(O)C1=CC2=CCCC(=O)C2=N1 | 34.2 | 33.8 | <1 |
| O=C(O)c1cc2cccc(O)c2[nH]1 | O=C1C=CCC2=CC(=C(O)O)N=C12 | 38.1 | 38.0 | <1 |
| O=C(O)c1cc2cccc(O)c2[nH]1 | O=C1CC=CC2=CC(C(=O)O)N=C12 | 37.4 | 36.7 | <1 |
| O=C(O)c1cc2cccc(O)c2[nH]1 | O=C1C=CC=C2CC(C(=O)O)N=C12 | 35.7 | 35.4 | <1 |
| O=C1OCC(c2ccco2)C1c1ccccc1 | OC1=C(c2ccccc2)C(c2ccco2)CO1 | 18.8 | 18.6 | <1 |
| CC(=O)Oc1cccc(C(=O)NCC(C)C)c1 | C=C(O)Oc1cccc(C(=O)NCC(C)C)c1 | 24.9 | 25.2 | <1 |
| CC(=O)Oc1cccc(C(=O)NCC(C)C)c1 | C=C(O)Oc1cccc(C(O)=NCC(C)C)c1 | 38.1 | 38.5 | <1 |
| CC(=O)Oc1cccc(C(=O)NCC(C)C)c1 | CC(=O)Oc1cccc(C(O)=NCC(C)C)c1 | 13.8 | 13.6 | <1 |